Calculated bond lengths and angles (isolated molecules, atoms numbered as in the SMILES, hydrogens last)

**CC(=O)C/C=N/CC(C)(C)C**

bond: length (Å)
- C1-C2: 1.504
- C2=O3: 1.210
- C2-C4: 1.522
- C4-C5: 1.501
- C5=N6: 1.267
- N6-C7: 1.452
- C7-C8: 1.533
- C8-C9: 1.526
- C8-C10: 1.526
- C8-C11: 1.526

angle: value (degrees)
- C1-C2-O3: 122.9
- C1-C2-C4: 116.0
- O3-C2-C4: 121.1
- C2-C4-C5: 108.1
- C4-C5-N6: 121.5
- C5-N6-C7: 117.2
- N6-C7-C8: 112.2
- C7-C8-C9: 109.9
- C7-C8-C10: 107.6
- C7-C8-C11: 110.2
- C9-C8-C10: 109.5
- C9-C8-C11: 110.0
- C10-C8-C11: 109.7

**CC(=O)C/C=N\CC(C)(C)C**

bond: length (Å)
- C1-C2: 1.506
- C2=O3: 1.210
- C2-C4: 1.522
- C4-C5: 1.517
- C5=N6: 1.270
- N6-C7: 1.454
- C7-C8: 1.535
- C8-C9: 1.526
- C8-C10: 1.526
- C8-C11: 1.525

angle: value (degrees)
- C1-C2-O3: 122.2
- C1-C2-C4: 116.6
- O3-C2-C4: 121.3
- C2-C4-C5: 111.8
- C4-C5-N6: 127.6
- C5-N6-C7: 120.1
- N6-C7-C8: 111.2
- C7-C8-C9: 109.6
- C7-C8-C10: 107.6
- C7-C8-C11: 110.3
- C9-C8-C10: 109.5
- C9-C8-C11: 110.0
- C10-C8-C11: 109.8